## Geometry (computed, gas phase, Å, at the energy minimum)

26
C9H10F3NO2Si
H 4.024 1.809 -0.830
H 2.319 2.717 0.667
C -0.995 -1.898 0.055
F -3.671 -2.487 -0.448
C -0.514 0.556 1.272
F -3.268 -0.920 -1.864
H -2.548 1.035 0.762
H 2.311 -0.922 2.236
H -0.326 1.514 1.739
C -3.316 -1.202 -0.553
H 1.850 0.780 2.389
H 0.658 -0.208 -1.504
C -1.764 0.293 0.720
H -1.191 -2.854 -0.410
C 1.884 -0.072 1.706
N 0.703 0.625 -2.063
C -1.997 -0.931 0.109
O 1.424 2.767 -2.244
C 0.248 -1.627 0.609
H 1.032 -2.371 0.567
F -4.301 -0.468 -0.032
H 0.032 0.755 -2.802
C 0.500 -0.394 1.214
C 1.453 1.682 -1.672
Si 2.697 1.615 -0.237
O 2.753 0.207 0.614
SMILES: NC(=O)[SiH2]OCc1ccc(C(F)(F)F)cc1